Calculated electron affinities of radicals (isolated molecules, 298.15 K, from a machine-learned potential, ±0.5 kcal/mol)

radical: anion, electron affinity (kcal/mol)
- CSCC([O])=CC(F)F: CSCC([O-])=CC(F)F, 63.5